## Calculated electron affinities of radicals (isolated molecules, 298.15 K, ±0.5 kcal/mol)

radical: anion | electron affinity (kcal/mol)
COC1[C](C#N)CC1F: COC1[C-](C#N)CC1F | 45.0
CS(=O)(=O)[CH]NCO: CS(=O)(=O)[CH-]NCO | 45.7
CS(=O)(=O)C[N]CO: CS(=O)(=O)C[N-]CO | 51.9
[CH2]C(=O)CCC[N+](=O)[O-]: [CH2-]C(=O)CCC[N+](=O)[O-] | 52.3
CC(=O)[CH]CC[N+](=O)[O-]: CC(=O)[CH-]CC[N+](=O)[O-] | 53.3
C#CC([NH])(C#N)CF: C#CC([NH-])(C#N)CF | 53.5
[CH2]S(=O)(=O)CNCO: [CH2-]S(=O)(=O)CNCO | 61.7
CS(=O)(=O)CNC[O]: CS(=O)(=O)CNC[O-] | 64.5
[C]#CC(N)(C#N)CF: [C-]#CC(N)(C#N)CF | 88.9